Geometry of O[C@@H](Cc1cccs1)[C@@H](O)c1ccncc1, C12H13NO2S, calculated (gas phase, Å, at the energy minimum):

Rotational constants (GHz): 0.883, 0.258, 0.227

29
O[C@@H](Cc1cccs1)[C@@H](O)c1ccncc1 C12H13NO2S
C -0.103 -1.955 1.003
O -2.424 -1.654 0.640
C 1.063 -3.856 0.135
C 0.370 2.099 -0.775
C 0.743 3.448 -2.821
N 2.059 -3.749 1.020
H -1.324 -0.477 1.937
C -0.985 0.122 -0.083
C 0.171 4.174 -1.818
C 0.921 -1.842 1.936
H 1.143 -4.674 -0.569
S 1.022 1.826 -2.345
H -3.066 -0.978 0.398
C 0.238 0.986 0.216
H 1.131 0.359 0.213
H -0.481 3.780 0.267
H -2.051 1.639 -0.682
C -0.027 -2.996 0.083
H -0.081 5.219 -1.908
H 1.023 3.778 -3.806
O -2.173 0.901 -0.076
H -0.812 -3.142 -0.644
H 0.902 -1.062 2.687
C 1.971 -2.751 1.902
H 0.132 1.416 1.213
C -0.047 3.397 -0.645
C -1.232 -0.965 0.959
H 2.777 -2.680 2.621
H -0.862 -0.363 -1.058